Electron affinities of radicals (calculated, isolated molecules, 298.15 K, machine-learned potential, ±2 kJ/mol)

radical,anion,electron affinity (kJ/mol)
[S]C1NC1C1CO1,[S-]C1NC1C1CO1,234
SC1[N]C1C1CO1,SC1[N-]C1C1CO1,182
[S]C1NC1c1ccco1,[S-]C1NC1c1ccco1,238
SC1[N]C1c1ccco1,SC1[N-]C1c1ccco1,190
c1ccc(CC2[N]C2C2CCC2)cc1,c1ccc(CC2[N-]C2C2CCC2)cc1,122
[C]#CC1OC1CC=C,[C-]#CC1OC1CC=C,326
[C]#CC1OC1c1ccncc1,[C-]#CC1OC1c1ccncc1,346
[C]#CCC1OC1C(C)C,[C-]#CCC1OC1C(C)C,302
[C]#CCC1OC1CO,[C-]#CCC1OC1CO,339
C#CCC1OC1C[O],C#CCC1OC1C[O-],217